Computed tautomers (isolated molecules, 298.15 K, from a machine-learned potential, ±1.6 kJ/mol)

tautomer A: tautomer B | ΔH (A to B) (kJ/mol) | ΔG (A to B) (kJ/mol)
[O-][N+](O)=COCOCS: O=[N+]([O-])COCOCS | -75.6 | -71.4
O=C(O)C(=S)C(O)O: O=C(O)C(S)C(=O)O | -107.1 | -110.2
O=C(O)C(S)=C(O)O: O=C(O)C(S)C(=O)O | -11.1 | -19.0
CC1=C(O)OC(CN)C1: CC1CC(CN)OC1=O | -101.9 | -98.4